**Reaction enthalpies from bond strengths, computed (gas phase, 298.15 K, bond dissociation enthalpies in kJ/mol, ±1.9 kJ/mol)**

Brc1c[nH]c(Br)n1 + Cl → Clc1c[nH]c(Br)n1 + Br; broken C-Br in Brc1c[nH]c(Br)n1 355.1, Cl-H in Cl 431.1; formed C-Cl in Clc1c[nH]c(Br)n1 417.6, Br-H in Br 364.7; ΔH 786.2 - 782.3 = 3.9 kJ/mol